## Vibrations of COC(=O)OCOC(F)(F)F, C4H5F3O4, calculated (gas phase, harmonic)

Frequencies (harmonic, cm-1): 23, 44, 62, 110, 138, 174, 197, 280, 341, 394, 442, 497, 579, 611, 658, 680, 712, 809, 864, 933, 1029, 1096, 1146, 1185, 1191, 1212, 1233, 1260, 1307, 1341, 1368, 1462, 1489, 1500, 1510, 1519, 1825, 3072, 3125, 3158, 3190, 3202
Zero-point energy: 2.912 eV
Entropy at 298.15 K (vibrations below 60 cm^-1 counted as 60): 435.0 J/(mol K)
Rotational constants (GHz): 2.706, 0.522, 0.509